## Enthalpies of isomers (computed, gas phase, 298.15 K)

### C13H28N2O2Si (±3 kJ/mol)

isomer: relative enthalpy (kJ/mol)
CC(C)(C)N1CCCC[C@H]1N[Si](C)(C)CC(=O)O: 0.0
CC(C)(C)[C@]1([Si](C)(C)C)C[C@H](C(N)=O)CCON1: 246.1

### C12H20F3N (±1.1 kJ/mol)

NC[C@H]1CC[C@@H]2CC[C@@H](C(F)(F)F)C[C@H]2C1: 0.0
NC[C@H]1CC[C@H]2CC[C@H](C(F)(F)F)C[C@@H]2C1: 5.7
NC[C@H]1CC[C@H]2CC[C@@H](C(F)(F)F)C[C@H]2C1: 30.9
NC[C@H]1CC[C@@H]2CC[C@H](C(F)(F)F)C[C@@H]2C1: 34.4

### C9H16OS (±2 kJ/mol)

C=CCC(=O)SCC(C)(C)C: 0.0
CC(C)(C)CC(=O)/C=C/CS: 20.5
CCCSC(=O)CC1CCC1: 31.8
CC(C)CSC(=O)CC1CC1: 34.2
C=C(C)CC(=S)OCC(C)C: 50.3
C=CCOC(=S)CC(C)(C)C: 62.1
CC(=O)[C@H](CS)CCC1CC1: 62.8
CC(C)CC(=S)OCC1CC1: 87.8

### C9H14F2 (±0.9 kJ/mol)

C=C(/C=C/C(C)(C)C)C(F)F: 0.0
C=C(/C=C\C(C)(C)C)C(F)F: 27.5